**Conformers, computed (gas phase, atoms numbered as in the SMILES, hydrogens last, ±0.4 kJ/mol)**

**CP(C)[N@]1C[C@H]1C(=O)O**

conformer	shape	energy above the lowest (kJ/mol)
1	C1-P2-N4-C5 161°; C5-C6-C7-O8 -119°; C6-C7-O9-H19 7°	0.00
2	C1-P2-N4-C5 159°; C5-C6-C7-O8 -150°; C6-C7-O9-H19 -180°	6.95
3	C1-P2-N4-C5 161°; C5-C6-C7-O8 23°; C6-C7-O9-H19 179°	7.00

**CP(C)[N@]1C[C@@H]1C(=O)O**

conformer	shape	energy above the lowest (kJ/mol)
1	C1-P2-N4-C5 142°; C5-C6-C7-O8 -38°; C6-C7-O9-H19 -178°	0.00
2	C1-P2-N4-C5 -93°; C5-C6-C7-O8 0°; C6-C7-O9-H19 180°	3.00
3	C1-P2-N4-C5 -96°; C5-C6-C7-O8 -163°; C6-C7-O9-H19 -176°	3.91
4	C1-P2-N4-C5 -86°; C5-C6-C7-O8 128°; C6-C7-O9-H19 -12°	6.52

**C=CCO[C@H](C=C)COC**

conformer	shape	energy above the lowest (kJ/mol)
1	C1-C2-C3-O4 -5°; C2-C3-O4-C5 -82°; C3-O4-C5-C6 -77°; O4-C5-C6-C7 121°; O4-C5-C8-O9 -71°	0.00
2	C1-C2-C3-O4 -2°; C2-C3-O4-C5 173°; C3-O4-C5-C6 -82°; O4-C5-C6-C7 -9°; O4-C5-C8-O9 -178°	0.99
3	C1-C2-C3-O4 -6°; C2-C3-O4-C5 -84°; C3-O4-C5-C6 -83°; O4-C5-C6-C7 -6°; O4-C5-C8-O9 -178°	2.34
4	C1-C2-C3-O4 -128°; C2-C3-O4-C5 176°; C3-O4-C5-C6 -84°; O4-C5-C6-C7 -11°; O4-C5-C8-O9 -73°	2.91
5	C1-C2-C3-O4 -124°; C2-C3-O4-C5 73°; C3-O4-C5-C6 -144°; O4-C5-C6-C7 4°; O4-C5-C8-O9 -173°	4.17

**CN(C)c1cccc(/C=C/CS(C)(=O)=O)c1**

conformer	shape	energy above the lowest (kJ/mol)
1	C1-N2-C4-C5 18°; C7-C8-C9-C10 170°; C9-C10-C11-S12 -115°; C10-C11-S12-C13 63°	0.00
2	C1-N2-C4-C5 -165°; C7-C8-C9-C10 163°; C9-C10-C11-S12 -117°; C10-C11-S12-C13 66°	0.05
3	C1-N2-C4-C5 17°; C7-C8-C9-C10 -178°; C9-C10-C11-S12 -116°; C10-C11-S12-C13 64°	0.27
4	C1-N2-C4-C5 17°; C7-C8-C9-C10 -5°; C9-C10-C11-S12 -115°; C10-C11-S12-C13 63°	1.00
5	C1-N2-C4-C5 -164°; C7-C8-C9-C10 -13°; C9-C10-C11-S12 -115°; C10-C11-S12-C13 65°	1.03

**CN(C)c1cccc(/C=C\CS(C)(=O)=O)c1**

conformer	shape	energy above the lowest (kJ/mol)
1	C1-N2-C4-C5 -159°; C7-C8-C9-C10 -130°; C9-C10-C11-S12 -114°; C10-C11-S12-C13 -174°	0.00
2	C1-N2-C4-C5 17°; C7-C8-C9-C10 -134°; C9-C10-C11-S12 -114°; C10-C11-S12-C13 -176°	0.88
3	C1-N2-C4-C5 -17°; C7-C8-C9-C10 129°; C9-C10-C11-S12 -109°; C10-C11-S12-C13 65°	2.91
4	C1-N2-C4-C5 -15°; C7-C8-C9-C10 -128°; C9-C10-C11-S12 108°; C10-C11-S12-C13 -66°	3.21
5	C1-N2-C4-C5 166°; C7-C8-C9-C10 -52°; C9-C10-C11-S12 -107°; C10-C11-S12-C13 67°	3.59